Computed heats of reaction (gas phase, 298.15 K, machine-learned potential, ±3 kJ/mol)

reaction: type | heat of reaction (kJ/mol) | ΔG (kJ/mol)
CC(CC(=O)O)[N+](=O)[O-] + chlorine, ClCl = CC(C(Cl)C(=O)O)[N+](=O)[O-] + hydrogen chloride, Cl: chlorination of a saturated carbon | -99.1 | -95.8